# Heats of reaction (calculated, gas phase, 298.15 K, ±0.03 eV)

reaction	type	heat of reaction (eV)	ΔG (eV)
CC(C)(C)C1OC1c1ccc(Cl)cc1 + nitric acid, O[N+](=O)[O-] = CC(C)(C)C1OC1c1ccc(Cl)cc1[N+](=O)[O-] + water, O	nitration of the aromatic ring with nitric acid	-1.207	-1.123
CC(=O)CNS(=O)(=O)CC1CC1 + hydroxylamine, NO = CC(CNS(=O)(=O)CC1CC1)=NO + water, O	oxime formation	-0.414	-0.309
FC(F)(F)OC1OC1c1ccc(Cl)cc1 + nitric acid, O[N+](=O)[O-] = O=[N+]([O-])c1cc(Cl)ccc1C1OC1OC(F)(F)F + water, O	nitration of the aromatic ring with nitric acid	-1.126	-1.041
CC(=O)NCCCCCN + methane, C = CCCCN + CCNC(C)=O	exchange of groups with methane	0.130	-0.028
C=CCC=C[N+](=O)[O-] + water, O = C=CCCC(O)[N+](=O)[O-]	addition of water to the C=C bond	-0.634	-0.145
C#CCNC(=O)CC + hydrogen, [H][H] = C=CCNC(=O)CC	hydrogenation of the C#C bond to C=C	-1.823	-1.418